# Calculated conformers (isolated molecules, atoms numbered as in the SMILES, hydrogens last, ±0.1 kcal/mol)

## COC#Cc1cc(Br)cnc1NOCO

conformer: shape | relative energy (kcal/mol)
1: N10-C11-N12-O13 41°; C11-N12-O13-C14 -99°; N12-O13-C14-O15 96°; O13-C14-O15-H24 -45°; hydrogen bond O15-H···N10 1.93 Å | 0.00
2: N10-C11-N12-O13 -40°; C11-N12-O13-C14 98°; N12-O13-C14-O15 -96°; O13-C14-O15-H24 46°; hydrogen bond O15-H···N10 1.93 Å | 0.08
3: N10-C11-N12-O13 -35°; C11-N12-O13-C14 107°; N12-O13-C14-O15 68°; O13-C14-O15-H24 -73° | 1.64
4: N10-C11-N12-O13 35°; C11-N12-O13-C14 -108°; N12-O13-C14-O15 -68°; O13-C14-O15-H24 72° | 1.67
5: N10-C11-N12-O13 -131°; C11-N12-O13-C14 -136°; N12-O13-C14-O15 -67°; O13-C14-O15-H24 81° | 2.17

## COC#Cc1cc(P(C)C)cc(C=O)c1NC(C)=O

1: C6-C7-P8-C9 -52°; C11-C12-C13-O14 172°; C12-C15-N16-C17 -131°; C15-N16-C17-C18 172°; hydrogen bond N16-H···O14 1.93 Å | 0.00
2: C6-C7-P8-C9 -6°; C11-C12-C13-O14 -172°; C12-C15-N16-C17 132°; C15-N16-C17-C18 -177°; hydrogen bond N16-H···O14 1.93 Å | 0.10
3: C6-C7-P8-C9 75°; C11-C12-C13-O14 -172°; C12-C15-N16-C17 131°; C15-N16-C17-C18 -177°; hydrogen bond N16-H···O14 1.93 Å | 0.20
4: C6-C7-P8-C9 -173°; C11-C12-C13-O14 13°; C12-C15-N16-C17 54°; C15-N16-C17-C18 164° | 1.72